Calculated vibrations (gas phase, harmonic)

C=C(CO/C=C/CN)C1CCC1, C10H17NO:

Frequencies (harmonic, cm-1): 30, 41, 59, 106, 115, 122, 158, 202, 219, 273, 304, 314, 354, 419, 461, 498, 577, 603, 686, 718, 767, 799, 812, 853, 908, 927, 931, 939, 940, 963, 966, 991, 1012, 1024, 1048, 1064, 1084, 1138, 1161, 1173, 1201, 1230, 1245, 1254, 1261, 1264, 1271, 1284, 1288, 1299, 1323, 1372, 1385, 1417, 1431, 1460, 1484, 1491, 1510, 1516, 1518, 1652, 1704, 1708, 2984, 2999, 3051, 3056, 3058, 3061, 3063, 3069, 3116, 3120, 3135, 3147, 3185, 3200, 3235, 3497, 3588
Zero-point energy: 161.4 kcal/mol
Entropy at 298.15 K (vibrations below 60 cm^-1 counted as 60): 479.4 J/(mol K)
Rotational constants (GHz): 2.253, 0.342, 0.314

C=C(CO/C=C\CN)C1CCC1, C10H17NO:

Frequencies (harmonic, cm-1): 37, 47, 57, 81, 101, 147, 156, 196, 253, 277, 298, 319, 384, 385, 498, 528, 581, 622, 697, 745, 759, 762, 798, 858, 911, 913, 928, 932, 939, 940, 960, 961, 987, 1025, 1057, 1069, 1075, 1120, 1141, 1154, 1181, 1201, 1240, 1249, 1254, 1259, 1270, 1282, 1292, 1314, 1326, 1385, 1398, 1406, 1452, 1462, 1483, 1492, 1500, 1516, 1519, 1655, 1697, 1724, 3020, 3023, 3025, 3060, 3061, 3064, 3068, 3096, 3117, 3125, 3136, 3146, 3154, 3198, 3234, 3495, 3583
Zero-point energy: 161.3 kcal/mol
Entropy at 298.15 K (vibrations below 60 cm^-1 counted as 60): 478.0 J/(mol K)
Rotational constants (GHz): 1.182, 0.656, 0.473

CS(=O)(=O)[C@H]1COC[C@]2(OC(F)(F)F)[C@H](CCc3cnno3)C[C@@H]12, C13H17F3N2O5S:

Frequencies (harmonic, cm-1): 20, 30, 43, 52, 56, 69, 78, 84, 106, 122, 156, 184, 201, 212, 225, 247, 262, 283, 295, 314, 339, 369, 375, 410, 423, 444, 466, 475, 495, 508, 525, 567, 587, 620, 628, 638, 649, 665, 688, 708, 711, 761, 782, 810, 815, 826, 879, 884, 916, 960, 968, 972, 979, 981, 989, 992, 1005, 1033, 1042, 1071, 1081, 1097, 1109, 1137, 1152, 1159, 1170, 1179, 1193, 1197, 1212, 1233, 1246, 1248, 1254, 1271, 1275, 1283, 1306, 1326, 1336, 1347, 1354, 1359, 1365, 1366, 1379, 1385, 1404, 1413, 1434, 1443, 1457, 1475, 1484, 1495, 1501, 1504, 1512, 1628, 2999, 3007, 3021, 3045, 3049, 3052, 3071, 3086, 3091, 3102, 3107, 3124, 3132, 3166, 3168, 3212, 3299
Zero-point energy: 196.5 kcal/mol
Entropy at 298.15 K (vibrations below 60 cm^-1 counted as 60): 647.4 J/(mol K)
Rotational constants (GHz): 0.448, 0.140, 0.129

CS(=O)(=O)[C@H]1COC[C@]2(OC(F)(F)F)[C@@H](CCc3cnno3)C[C@@H]12, C13H17F3N2O5S:

Frequencies (harmonic, cm-1): 22, 33, 42, 47, 56, 64, 81, 105, 128, 138, 163, 184, 195, 208, 219, 229, 271, 279, 289, 312, 325, 358, 405, 413, 422, 438, 456, 466, 492, 510, 549, 566, 606, 620, 630, 645, 654, 660, 689, 704, 716, 728, 794, 813, 817, 830, 876, 896, 902, 923, 972, 978, 979, 984, 994, 1001, 1005, 1031, 1046, 1065, 1094, 1105, 1118, 1130, 1156, 1160, 1166, 1181, 1198, 1203, 1218, 1227, 1241, 1249, 1264, 1267, 1274, 1276, 1303, 1328, 1342, 1346, 1353, 1359, 1364, 1366, 1377, 1387, 1403, 1415, 1441, 1447, 1458, 1476, 1485, 1496, 1501, 1507, 1515, 1625, 3001, 3006, 3020, 3048, 3054, 3058, 3064, 3071, 3086, 3105, 3120, 3122, 3144, 3152, 3169, 3212, 3294
Zero-point energy: 196.7 kcal/mol
Entropy at 298.15 K (vibrations below 60 cm^-1 counted as 60): 645.1 J/(mol K)
Rotational constants (GHz): 0.363, 0.143, 0.125

CNc1ccccc1O[C@@]12CCC[C@@H]1CCC2, C15H21NO:

Frequencies (harmonic, cm-1): 25, 61, 84, 101, 116, 167, 179, 208, 228, 232, 268, 286, 310, 370, 390, 407, 463, 480, 499, 530, 575, 582, 585, 607, 615, 674, 742, 744, 749, 792, 831, 837, 848, 854, 891, 903, 922, 933, 944, 964, 970, 985, 1008, 1009, 1034, 1064, 1070, 1083, 1092, 1116, 1124, 1156, 1170, 1176, 1177, 1191, 1214, 1219, 1240, 1242, 1267, 1282, 1292, 1300, 1320, 1332, 1335, 1339, 1349, 1355, 1364, 1374, 1383, 1464, 1476, 1483, 1484, 1492, 1497, 1498, 1504, 1508, 1514, 1532, 1560, 1642, 1651, 2995, 3026, 3032, 3036, 3045, 3046, 3052, 3074, 3076, 3095, 3099, 3104, 3106, 3114, 3121, 3135, 3185, 3199, 3210, 3238, 3626
Zero-point energy: 210.9 kcal/mol
Entropy at 298.15 K (vibrations below 60 cm^-1 counted as 60): 510.2 J/(mol K)
Rotational constants (GHz): 0.812, 0.310, 0.277